## Computed geometry (gas phase, Å, at the energy minimum)

40
C13H24N2O
H -2.283 1.108 0.322
H -1.014 4.727 -2.014
H -1.536 3.195 -0.194
C -0.335 0.677 -2.219
H -1.193 -5.114 1.661
C -0.446 3.800 -1.935
H 0.571 -5.126 1.626
H -0.270 3.459 -2.958
C 0.115 -1.227 0.520
C -0.258 -2.714 0.458
O -1.569 0.165 -2.694
C 0.966 -1.091 1.813
C -0.280 -3.167 1.915
N -1.109 -0.456 0.685
C 0.968 -2.479 2.469
H 0.981 -2.430 3.557
H 0.687 -0.933 -0.358
H 2.561 3.141 -0.644
N 0.853 4.099 -1.343
C -1.255 2.764 -1.161
H 0.024 1.338 -3.006
C 1.623 2.880 -1.134
H -1.159 -2.724 2.391
C -1.321 0.648 0.089
H 1.848 -3.046 2.154
H 1.884 2.483 -2.118
H 0.523 -3.264 -0.075
H 0.713 4.558 -0.450
H -1.203 -2.873 -0.062
H -1.877 -0.494 -2.067
H 0.496 -0.354 2.463
H 0.400 -0.124 -2.110
H 1.524 0.927 -0.230
H 1.971 -0.736 1.589
H -0.281 -4.940 3.159
C -0.300 -4.672 2.102
C -0.481 1.458 -0.902
H -2.181 2.530 -1.692
H 0.749 2.193 0.703
C 0.895 1.814 -0.313

Structure: C[C@H]1CC[C@H](/N=C\C2(CO)CCNCC2)C1

37
C14H20N2S
C 0.120 -0.368 0.335
H 2.730 -1.945 2.135
H 4.892 -2.786 1.235
C -0.612 -1.566 0.963
C 3.063 -1.626 1.147
C -4.174 3.745 -2.218
C -3.504 3.013 -3.190
C -3.877 3.547 -0.869
H 0.983 -0.030 2.287
C 2.640 -0.176 0.911
C 1.203 0.220 1.248
H -2.014 1.511 -3.568
H 0.331 -4.012 0.258
S 2.290 -2.778 -0.040
H -1.166 -2.092 0.173
H 0.574 -0.670 -0.615
C -2.916 2.620 -0.494
C 0.954 -3.464 0.976
H 3.303 0.450 1.516
H 2.849 0.076 -0.134
C -2.239 1.881 -1.469
N 0.242 -2.460 1.726
H 4.910 -1.504 0.025
H -2.673 2.452 0.545
H -0.287 -2.906 2.461
H 5.070 -1.094 1.733
C -2.539 2.084 -2.815
C 4.576 -1.765 1.030
H 1.376 -4.178 1.683
N -0.907 0.642 0.106
H -0.721 0.380 -1.936
H 1.138 1.305 1.161
H -4.399 4.117 -0.114
H -1.344 -1.147 1.653
C -1.215 0.893 -1.101
H -3.733 3.163 -4.236
H -4.923 4.469 -2.505

Structure: C[C@H]1CC[C@H](/N=C/c2ccccc2)CNCS1

37
C14H20N2S
C -1.901 1.006 4.676
H 2.011 -3.190 -4.346
H -1.501 0.205 5.299
C 2.298 -2.191 -4.049
H 1.258 -0.136 1.542
C 1.638 -1.566 -3.003
C 0.171 -0.027 1.537
H -3.920 0.315 1.312
C -1.688 0.824 -0.057
H 3.331 1.371 -2.984
C -1.730 0.665 3.201
S -2.573 -0.912 2.859
H -1.910 -1.213 -0.173
H -1.768 1.210 -1.077
H -1.355 1.921 4.915
H -2.128 1.577 0.595
H 0.835 -2.058 -2.473
H -0.237 -1.038 1.508
H 1.716 1.416 -1.267
H 0.130 1.674 2.869
C 1.337 0.415 -1.505
H 0.274 0.113 3.648
C 3.705 -0.255 -4.337
H -3.952 -1.427 1.043
C 2.009 -0.276 -2.614
H 3.844 -2.030 -5.534
H 0.241 1.700 0.250
C 3.332 -1.538 -4.719
C -3.296 -0.572 1.199
H 4.506 0.254 -4.854
H -2.949 1.144 4.930
C 3.044 0.372 -3.287
H -2.255 1.417 2.611
N -2.464 -0.399 0.050
C -0.240 0.643 2.841
N 0.379 -0.101 -0.848
C -0.190 0.687 0.238

Structure: C[C@H]1CC[C@@H](/N=C/c2ccccc2)CNCS1

37
C14H20N2S
C 1.118 -3.875 1.372
H 0.335 -0.299 0.656
N 0.945 -1.285 -1.135
H 0.018 3.083 -0.025
H -1.626 1.443 0.615
C 0.708 -4.348 2.612
H 2.021 -4.261 0.918
H 1.956 3.399 -1.373
C -0.463 -3.865 3.186
H -0.790 -4.238 4.147
H 1.739 0.718 -2.540
C -0.800 -2.427 1.280
S -0.200 3.174 -2.377
H -1.407 -1.702 0.758
C 1.575 2.729 -2.144
H -1.490 -0.478 -1.025
C 0.506 -0.099 -0.408
C -1.848 4.054 -0.393
H -0.605 0.544 -2.122
C -0.793 0.362 -1.063
H -1.381 5.036 -0.433
H 2.021 3.021 -3.094
C 0.383 -2.894 0.702
H 1.507 1.731 0.171
H -2.486 1.625 -0.899
C -1.220 -2.913 2.512
H -2.283 3.910 0.598
H 1.294 -5.097 3.124
H 2.554 0.359 -0.116
C -0.838 2.952 -0.687
C 1.677 0.888 -0.498
C -1.485 1.579 -0.463
C 0.886 -2.449 -0.622
H -2.141 -2.549 2.945
N 1.972 1.394 -1.827
H 1.300 -3.252 -1.232
H -2.658 4.031 -1.122

Structure: C[C@H]1CC[C@@H](/N=C\c2ccccc2)CNCS1